Reaction energies, computed (gas phase, 298.15 K, ±0.03 eV)

reaction: type; reaction enthalpy (eV); ΔG (eV)
- C=CC(Cl)COC(F)(F)F + Cl (hydrogen chloride) -> C=CCCOC(F)(F)F + ClCl (chlorine): reverse of the chlorination of a saturated carbon; 1.229; 1.204
- FC(F)(F)OCCCCCl -> C=CCCOC(F)(F)F + Cl (hydrogen chloride): reverse of the addition of hydrogen chloride to the C=C bond; 0.673; 0.183
- FC(F)(F)OCCC(Br)CBr -> C=CCCOC(F)(F)F + BrBr (bromine): reverse of the addition of bromine to the C=C bond; 1.297; 0.770
- C=CC (propene) + CCOC(F)(F)F -> C=CCCOC(F)(F)F + C (methane): reverse of the exchange of groups with methane; -0.073; 0.020